One bond to hydrogen stretched or pressed, calculated positions (bohr) and forces (hartree/bohr, ±0.00018). Atoms in the order of the SMILES, hydrogens last

molecule                          bond     relaxed length (bohr)  length (bohr)  force on H, away from its neighbour (hartree/bohr)  energy above the relaxed shape (hartree)
CC(=O)CC#CCc1ccc(C(F)(F)F)cc1     C17–H28  2.045                  1.880          0.0756                                              0.0057
Nc1ccc([C@@H]2CC[C@H](F)C2=O)cc1  C8–H22   2.054                  2.464          -0.0775                                             0.0194

# CC(=O)CC#CCc1ccc(C(F)(F)F)cc1

C1: at (3.608, -7.498, 1.998); force (-0.0006, 0.0000, 0.0005)
C2: at (3.730, -7.937, -0.804); force (0.0005, 0.0000, -0.0003)
O3: at (4.712, -9.783, -1.723); force (-0.0002, 0.0002, 0.0001)
C4: at (2.483, -5.974, -2.516); force (-0.0005, -0.0005, 0.0002)
C5: at (2.708, -3.375, -1.624); force (0.0002, 0.0002, 0.0002)
C6: at (2.938, -1.245, -0.845); force (0.0000, 0.0003, 0.0000)
C7: at (3.148, 1.356, 0.077); force (0.0004, -0.0006, 0.0003)
C8: at (0.616, 2.670, 0.159); force (-0.0019, 0.0008, 0.0013)
C9: at (-0.775, 2.771, 2.390); force (0.0004, -0.0005, 0.0000)
C10: at (-3.122, 3.946, 2.452); force (0.0005, 0.0000, 0.0003)
C11: at (-4.087, 5.034, 0.266); force (-0.0008, 0.0002, -0.0002)
C12: at (-6.575, 6.383, 0.352); force (-0.0001, 0.0003, -0.0002)
F13: at (-6.300, 8.812, 1.030); force (0.0001, -0.0001, 0.0001)
F14: at (-8.161, 5.338, 2.019); force (0.0000, -0.0001, 0.0001)
F15: at (-7.732, 6.381, -1.894); force (0.0000, -0.0001, 0.0000)
C16: at (-2.717, 4.951, -1.974); force (0.0000, -0.0004, 0.0008)
C17: at (-0.377, 3.766, -2.019); force (-0.0379, 0.0031, 0.0619)
H18: at (4.286, -9.161, 2.987); force (0.0000, 0.0001, -0.0001)
H19: at (4.763, -5.864, 2.483); force (0.0000, -0.0001, -0.0001)
H20: at (1.677, -7.053, 2.567); force (0.0004, 0.0000, -0.0001)
H21: at (0.483, -6.490, -2.633); force (0.0002, 0.0001, -0.0001)
H22: at (3.281, -6.196, -4.398); force (0.0000, 0.0000, -0.0002)
H23: at (4.435, 2.406, -1.144); force (0.0002, 0.0000, -0.0001)
H24: at (3.987, 1.344, 1.961); force (-0.0002, 0.0001, -0.0003)
H25: at (-0.024, 1.917, 4.088); force (-0.0001, 0.0001, 0.0003)
H26: at (-4.196, 4.016, 4.187); force (0.0000, -0.0001, -0.0001)
H27: at (-3.478, 5.797, -3.669); force (0.0002, -0.0002, 0.0003)
H28: at (0.600, 3.692, -3.624); force (0.0392, -0.0028, -0.0646)

# Nc1ccc([C@@H]2CC[C@H](F)C2=O)cc1

N1: at (1.839, -7.531, -3.572); force (0.0004, -0.0004, -0.0005)
C2: at (1.542, -5.216, -2.337); force (0.0002, -0.0002, 0.0002)
C3: at (2.958, -4.643, -0.192); force (-0.0004, 0.0011, 0.0002)
C4: at (2.570, -2.383, 1.091); force (0.0000, -0.0011, -0.0007)
C5: at (0.766, -0.650, 0.286); force (-0.0003, 0.0000, 0.0002)
C6: at (0.323, 1.781, 1.680); force (0.0008, 0.0011, -0.0003)
C7: at (-2.316, 2.125, 2.841); force (-0.0041, 0.0003, 0.0011)
C8: at (-2.688, 4.998, 2.956); force (-0.0633, 0.0178, 0.0071)
C9: at (-1.590, 5.913, 0.487); force (-0.0048, 0.0016, 0.0001)
F10: at (-3.301, 5.409, -1.456); force (0.0008, -0.0002, -0.0006)
C11: at (0.665, 4.140, 0.034); force (0.0006, -0.0007, -0.0001)
O12: at (2.393, 4.574, -1.376); force (-0.0008, 0.0001, 0.0006)
C13: at (-0.641, -1.233, -1.868); force (0.0005, -0.0008, 0.0000)
C14: at (-0.268, -3.480, -3.161); force (-0.0001, 0.0008, 0.0003)
H15: at (1.320, -7.505, -5.402); force (0.0001, 0.0000, 0.0002)
H16: at (3.563, -8.308, -3.363); force (-0.0004, 0.0002, 0.0000)
H17: at (4.366, -5.968, 0.474); force (0.0002, -0.0002, 0.0002)
H18: at (3.700, -1.971, 2.745); force (0.0002, 0.0002, 0.0004)
H19: at (1.746, 1.962, 3.173); force (-0.0001, 0.0000, -0.0001)
H20: at (-2.482, 1.219, 4.679); force (0.0000, 0.0003, -0.0003)
H21: at (-3.730, 1.291, 1.597); force (0.0004, -0.0001, 0.0000)
H22: at (-5.037, 5.691, 3.231); force (0.0741, -0.0210, -0.0085)
H23: at (-1.584, 5.807, 4.503); force (-0.0035, 0.0009, 0.0006)
H24: at (-1.083, 7.900, 0.382); force (0.0001, 0.0000, 0.0002)
H25: at (-2.037, 0.094, -2.559); force (-0.0004, 0.0003, -0.0002)
H26: at (-1.380, -3.894, -4.826); force (-0.0001, -0.0001, -0.0002)